Computed proton affinities (isolated molecules, 298.15 K, ±3 kJ/mol)

CC(=O)Nc1ccc2cnc(O)nc2c1:

{"ion_formed": "CC(=O)Nc1ccc2cnc(O)[nH+]c2c1", "atom": "N", "proton_affinity_kj_per_mol": 960}
{"ion_formed": "CC(=O)Nc1ccc2c[nH+]c(O)nc2c1", "atom": "N", "proton_affinity_kj_per_mol": 948}
{"ion_formed": "CC(=[OH+])Nc1ccc2cnc(O)nc2c1", "atom": "O", "proton_affinity_kj_per_mol": 871}
{"ion_formed": "CC(=O)Nc1ccc2cnc([OH2+])nc2c1", "atom": "O", "proton_affinity_kj_per_mol": 775}

CC(=O)Nc1cccc(C(N)=O)c1C(=O)NC1CCC1C(=O)O:

{"ion_formed": "CC(=O)Nc1cccc(C(N)=O)c1C(=[OH+])NC1CCC1C(=O)O", "atom": "O", "proton_affinity_kj_per_mol": 954}
{"ion_formed": "CC(=[OH+])Nc1cccc(C(N)=O)c1C(=O)NC1CCC1C(=O)O", "atom": "O", "proton_affinity_kj_per_mol": 949}
{"ion_formed": "CC(=O)Nc1cccc(C(N)=[OH+])c1C(=O)NC1CCC1C(=O)O", "atom": "O", "proton_affinity_kj_per_mol": 917}
{"ion_formed": "CC(=O)Nc1cccc(C(N)=O)c1C(=O)NC1CCC1C(O)=[OH+]", "atom": "O", "proton_affinity_kj_per_mol": 898}

CC(=O)Nc1cccc(CNC2CCCc3nnccc3C2)c1:

{"ion_formed": "CC(=O)Nc1cccc(CNC2CCCc3n[nH+]ccc3C2)c1", "atom": "N", "proton_affinity_kj_per_mol": 1009}
{"ion_formed": "CC(=O)Nc1cccc(CNC2CCCc3[nH+]nccc3C2)c1", "atom": "N", "proton_affinity_kj_per_mol": 1004}
{"ion_formed": "CC(=O)Nc1cccc(C[NH2+]C2CCCc3nnccc3C2)c1", "atom": "N", "proton_affinity_kj_per_mol": 968}
{"ion_formed": "CC(=[OH+])Nc1cccc(CNC2CCCc3nnccc3C2)c1", "atom": "O", "proton_affinity_kj_per_mol": 941}

CC(=O)Nc1cccc(CSc2cncc(SC3CC3)c2)n1:

{"ion_formed": "CC(=O)Nc1cccc(CSc2c[nH+]cc(SC3CC3)c2)n1", "atom": "N", "proton_affinity_kj_per_mol": 1009}
{"ion_formed": "CC(=O)Nc1cccc(CSc2cncc(SC3CC3)c2)[nH+]1", "atom": "N", "proton_affinity_kj_per_mol": 984}
{"ion_formed": "CC(=[OH+])Nc1cccc(CSc2cncc(SC3CC3)c2)n1", "atom": "O", "proton_affinity_kj_per_mol": 957}
{"ion_formed": "CC(=O)Nc1cccc(C[SH+]c2cncc(SC3CC3)c2)n1", "atom": "S", "proton_affinity_kj_per_mol": 864}
{"ion_formed": "CC(=O)Nc1cccc(CSc2cncc([SH+]C3CC3)c2)n1", "atom": "S", "proton_affinity_kj_per_mol": 828}

CC(=O)Nc1cccc2c(NS(=O)(=O)c3ccc[nH]3)cccc12:

{"ion_formed": "CC(=[OH+])Nc1cccc2c(NS(=O)(=O)c3ccc[nH]3)cccc12", "atom": "O", "proton_affinity_kj_per_mol": 905}
{"ion_formed": "CC(=O)Nc1cccc2c(NS(=O)(=[OH+])c3ccc[nH]3)cccc12", "atom": "O", "proton_affinity_kj_per_mol": 836}

CC(=O)Nc1ccncc1C(=O)OCCn1cc(S(N)(=O)=O)nn1:

{"ion_formed": "CC(=O)Nc1cc[nH+]cc1C(=O)OCCn1cc(S(N)(=O)=O)nn1", "atom": "N", "proton_affinity_kj_per_mol": 1006}
{"ion_formed": "CC(=[OH+])Nc1ccncc1C(=O)OCCn1cc(S(N)(=O)=O)nn1", "atom": "O", "proton_affinity_kj_per_mol": 927}
{"ion_formed": "CC(=O)Nc1ccncc1C(=O)OCCn1cc(S(N)(=O)=O)[nH+]n1", "atom": "N", "proton_affinity_kj_per_mol": 921}
{"ion_formed": "CC(=O)Nc1ccncc1C(=O)OCCn1cc(S(N)(=O)=O)n[nH+]1", "atom": "N", "proton_affinity_kj_per_mol": 875}
{"ion_formed": "CC(=O)Nc1ccncc1C(=O)OCCn1cc(S(N)(=O)=[OH+])nn1", "atom": "O", "proton_affinity_kj_per_mol": 864}

CC(=O)Nc1ccns1:

{"ion_formed": "CC(=O)Nc1cc[nH+]s1", "atom": "N", "proton_affinity_kj_per_mol": 943}
{"ion_formed": "CC(=[OH+])Nc1ccns1", "atom": "O", "proton_affinity_kj_per_mol": 846}

CC(=O)Nc1ccoc1S(=O)(=O)Cc1nnno1:

{"ion_formed": "CC(=[OH+])Nc1ccoc1S(=O)(=O)Cc1nnno1", "atom": "O", "proton_affinity_kj_per_mol": 871}
{"ion_formed": "CC(=O)Nc1ccoc1S(=O)(=O)Cc1[nH+]nno1", "atom": "N", "proton_affinity_kj_per_mol": 868}
{"ion_formed": "CC(=O)Nc1ccoc1S(=O)(=[OH+])Cc1nnno1", "atom": "O", "proton_affinity_kj_per_mol": 820}

CC(=O)Nc1ccsn1:

{"ion_formed": "CC(=O)Nc1ccs[nH+]1", "atom": "N", "proton_affinity_kj_per_mol": 921}
{"ion_formed": "CC(=[OH+])Nc1ccsn1", "atom": "O", "proton_affinity_kj_per_mol": 909}

CC(=O)Nc1cn(C(=O)c2cc(F)ccc2Sc2nnno2)nn1:

{"ion_formed": "CC(=O)Nc1cn(C(=O)c2cc(F)ccc2Sc2nnno2)n[nH+]1", "atom": "N", "proton_affinity_kj_per_mol": 918}
{"ion_formed": "CC(=O)Nc1cn(C(=O)c2cc(F)ccc2Sc2[nH+]nno2)nn1", "atom": "N", "proton_affinity_kj_per_mol": 909}
{"ion_formed": "CC(=[OH+])Nc1cn(C(=O)c2cc(F)ccc2Sc2nnno2)nn1", "atom": "O", "proton_affinity_kj_per_mol": 900}
{"ion_formed": "CC(=O)Nc1cn(C(=O)c2cc(F)ccc2Sc2nnno2)[nH+]n1", "atom": "N", "proton_affinity_kj_per_mol": 883}
{"ion_formed": "CC(=O)Nc1cn(C(=[OH+])c2cc(F)ccc2Sc2nnno2)nn1", "atom": "O", "proton_affinity_kj_per_mol": 834}
{"ion_formed": "CC(=O)Nc1cn(C(=O)c2cc(F)ccc2Sc2n[nH+]no2)nn1", "atom": "N", "proton_affinity_kj_per_mol": 813}

CC(=O)Nc1cn[nH]n1:

{"ion_formed": "CC(=[OH+])Nc1cn[nH]n1", "atom": "O", "proton_affinity_kj_per_mol": 889}
{"ion_formed": "CC(=O)Nc1cn[nH][nH+]1", "atom": "N", "proton_affinity_kj_per_mol": 877}
{"ion_formed": "CC(=O)Nc1c[nH+][nH]n1", "atom": "N", "proton_affinity_kj_per_mol": 852}